# Bond strengths of CSc1cscc1OC(C)=O, calculated (gas phase, 298.15 K, ±2 kJ/mol)

| bond | radicals formed | bond dissociation enthalpy (kJ/mol) |
| --- | --- | --- |
| C-S | [CH3] + CC(=O)Oc1cscc1[S] | 277.5 |
| C-O | CSc1cscc1[O] + C[C]=O | 298.2 |
| C-S | C[S] + CC(=O)Oc1[c]csc1 | 379.0 |
| C-C | CSc1cscc1O[C]=O + [CH3] | 395.6 |
| C-H | [CH2]Sc1cscc1OC(C)=O + [H] | 400.5 |
| C-H | [CH2]C(=O)Oc1cscc1SC + [H] | 413.4 |
| C-O | CSc1[c]csc1 + CC([O])=O | 428.4 |
| C-H | CSc1cs[c]c1OC(C)=O + [H] | 494.4 |
| C-H | CSc1[c]scc1OC(C)=O + [H] | 495.0 |